# Geometry (computed, gas phase, Å, at the energy minimum)

33
C10H15N5O2S
C 1.880 -1.370 -2.428
H -0.865 0.124 3.070
H -3.505 0.623 1.338
H 1.263 -2.198 -2.749
H 3.465 -0.596 1.351
C 1.326 -0.206 -1.913
C -3.246 -0.024 0.490
H 0.164 1.582 -0.154
N -2.082 -0.798 0.850
H -2.124 2.372 0.333
C -0.829 0.800 2.218
H 1.992 1.714 -1.146
H -3.890 1.228 -0.999
O 0.202 -2.198 0.756
H 2.540 -1.966 2.036
H -1.852 2.333 -1.417
H 2.690 -1.796 0.279
N 3.198 -1.548 -2.546
H 0.076 1.400 2.278
N 4.031 -0.603 -2.150
H -1.690 1.460 2.278
N -3.037 0.756 -0.729
C 0.302 -1.017 0.957
H -4.074 -0.711 0.328
S -0.419 -0.038 -1.850
H -1.945 -1.564 0.203
O 1.462 -0.396 1.210
C -0.679 0.912 -0.307
C 2.614 -1.254 1.218
N 3.578 0.540 -1.656
C -0.853 -0.022 0.926
C -1.959 1.712 -0.530
C 2.267 0.749 -1.548
SMILES: COC(=O)[C@]1(C)NCNC[C@@H]1Sc1cnnnc1